# Reaction energies (computed, isolated molecules, 298.15 K, from a machine-learned potential, ±0.6 kcal/mol)

| reaction | ΔH (kcal/mol) | Gibbs energy of reaction (kcal/mol) |
| --- | --- | --- |
| Oc1cncc(Br)c1 + ClCl (chlorine) → Oc1cnc(Cl)c(Br)c1 + Cl (hydrogen chloride) | -28.0 | -27.5 |
| COC(=O)C=CC=CB(O)O + Cl (hydrogen chloride) → COC(=O)CC(Cl)C=CB(O)O | -8.7 | 2.2 |